## Reaction enthalpies from bond strengths, calculated (isolated molecules, 298.15 K, bond dissociation enthalpies in kJ/mol, machine-learned potential, ±2 kJ/mol)

CSCCCC=O + chloromethane (CCl) → CSCC(C)CC=O + hydrogen chloride (Cl)
Broken: C-H in CSCCCC=O 409.1, C-Cl in chloromethane (CCl) 349.7
Formed: C-C in CSCC(C)CC=O 365.7, H-Cl in hydrogen chloride (Cl) 431.1
ΔH = 758.8 - 796.8 = -38.0 kJ/mol

CSCCCC=[N+]=[N-] + hydrogen chloride (Cl) → CSC(Cl)CCC=[N+]=[N-] + hydrogen ([H][H])
Broken: C-H in CSCCCC=[N+]=[N-] 385.1, Cl-H in hydrogen chloride (Cl) 431.1
Formed: C-Cl in CSC(Cl)CCC=[N+]=[N-] 322.6, H-H in hydrogen ([H][H]) 435.4
ΔH = 816.2 - 758.0 = 58.2 kJ/mol